Calculated reaction thermochemistry (isolated molecules, 298.15 K, from a machine-learned potential, ±0.03 eV)

reaction	type	reaction enthalpy (eV)	ΔG (eV)
COC(=O)C(=O)B(O)O + [H][H] → COC(=O)C(O)B(O)O	hydrogenation of the C=O bond	-1.131	-0.753
COC(=O)C(=O)B(O)O + CO → COC(=O)C(O)(OC)B(O)O	addition of methanol to the carbonyl group	-0.533	0.034
COC1CNC1P(C)C + ClCl → CP(C)C1NCC1OCCl + Cl	chlorination of a saturated carbon	-1.398	-1.353
COC1CNC1P(C)C + ClCl → COC1(Cl)CNC1P(C)C + Cl	chlorination of a saturated carbon	-1.435	-1.397
NNc1nc(CO)ns1 → NNc1nc(C=O)ns1 + [H][H]	loss of hydrogen from the alcohol	0.898	0.531
N#CC(N)C(=O)OCF + C → CC#N + NCC(=O)OCF	exchange of groups with methane	-0.191	-0.259
N#CC(N)C(=O)OCF + ClCl → N#CC(N)(Cl)C(=O)OCF + Cl	chlorination of a saturated carbon	-1.163	-1.122
CC=CC(=O)CC#N + ClCl → CC=CC(=O)C(Cl)C#N + Cl	chlorination of a saturated carbon	-0.934	-0.920
CC=CC(=O)CC#N + O → CCC(O)C(=O)CC#N	addition of water to the C=C bond	-0.370	0.137
CP(C)CCC(F)Cl + C → CCC(F)Cl + CP(C)C	exchange of groups with methane	0.060	0.001
CP(C)CCC(F)Cl + C → CC(F)Cl + CCP(C)C	exchange of groups with methane	0.117	0.027
C=CC(=O)N=[N+]=[N-] + [H][H] → CCC(=O)N=[N+]=[N-]	hydrogenation of the C=C bond	-1.330	-0.973
C=CC(=O)N=[N+]=[N-] + C → C=C + CC(=O)N=[N+]=[N-]	exchange of groups with methane	0.207	0.143
CC(=O)CC1CN1C#N + CN → CN=C(C)CC1CN1C#N + O	imine formation with methylamine	-0.052	-0.031
CC(=O)CC1CN1C#N + O → CC(O)(O)CC1CN1C#N	hydration of the carbonyl group	-0.315	0.213
COCC1C=C(C#N)C1 + Br → COCC1CC(C#N)C1Br	addition of hydrogen bromide to the C=C bond	-0.901	-0.426
COCC1C=C(C#N)C1 + [H][H] → COCC1CC(C#N)C1	hydrogenation of the C=C bond	-1.398	-1.000
COCNC(=S)NS + ClCl → S=C(NS)NCOCCl + Cl	chlorination of a saturated carbon	-1.329	-1.291
COCNC(=S)NS + ClCl → COC(Cl)NC(=S)NS + Cl	chlorination of a saturated carbon	-1.354	-1.334
C=CC=C[SiH3] + C=CC=C → [SiH3]C=CC1CC=CCC1	Diels-Alder reaction with 1,3-butadiene	-1.554	-0.937
C=CC=C[SiH3] + [H][H] → C=CCC[SiH3]	hydrogenation of the C=C bond	-1.035	-0.674
CC(=O)C1COC(S)C1 + CN → CN=C(C)C1COC(S)C1 + O	imine formation with methylamine	-0.026	0.032
CC(=O)C1COC(S)C1 + C#N → CC(O)(C#N)C1COC(S)C1	addition of hydrogen cyanide to the carbonyl group	-0.478	0.028